# Reaction enthalpies from bond strengths (calculated, isolated molecules, 298.15 K, bond dissociation enthalpies in kcal/mol, from a machine-learned potential, ±0.5 kcal/mol)

O=C(CBr)C(O)c1cccs1 + hydrogen fluoride (F) -> FCBr + O=CC(O)c1cccs1: ΔH 19.8 kcal/mol
  broken: C-C in O=C(CBr)C(O)c1cccs1 85.5, F-H in hydrogen fluoride (F) 136.3
  formed: C-F in FCBr 109.5, C-H in O=CC(O)c1cccs1 92.5

O=C(CC1CCC1)C(O)CO + hydrogen ([H][H]) -> CC(=O)C(O)CO + cyclobutane (C1CCC1): ΔH -7.0 kcal/mol
  broken: C-C in O=C(CC1CCC1)C(O)CO 85.7, H-H in hydrogen ([H][H]) 104.1
  formed: C-H in CC(=O)C(O)CO 97.0, C-H in cyclobutane (C1CCC1) 99.8